Computed conformers (gas phase, atoms numbered as in the SMILES, hydrogens last, ±0.004 eV):

**C=C[C@H](S/C=C/Cc1ccccc1)C(N)=O**

conformer	shape	ΔE (eV)
1	C1-C2-C3-S4 -109°; C2-C3-S4-C5 -79°; C3-S4-C5-C6 -121°; C5-C6-C7-C8 -115°; C6-C7-C8-C9 -117°	0.000
2	C1-C2-C3-S4 -118°; C2-C3-S4-C5 179°; C3-S4-C5-C6 -2°; C5-C6-C7-C8 -109°; C6-C7-C8-C9 -91°	0.016
3	C1-C2-C3-S4 -111°; C2-C3-S4-C5 -73°; C3-S4-C5-C6 101°; C5-C6-C7-C8 109°; C6-C7-C8-C9 -60°	0.033
4	C1-C2-C3-S4 -15°; C2-C3-S4-C5 -65°; C3-S4-C5-C6 141°; C5-C6-C7-C8 117°; C6-C7-C8-C9 -48°	0.044
5	C1-C2-C3-S4 118°; C2-C3-S4-C5 166°; C3-S4-C5-C6 137°; C5-C6-C7-C8 3°; C6-C7-C8-C9 -95°	0.045

**C=C[C@H](S/C=C\Cc1ccccc1)C(N)=O**

conformer	shape	ΔE (eV)
1	C1-C2-C3-S4 119°; C2-C3-S4-C5 170°; C3-S4-C5-C6 144°; C5-C6-C7-C8 -75°; C6-C7-C8-C9 123°	0.000
2	C1-C2-C3-S4 -106°; C2-C3-S4-C5 -67°; C3-S4-C5-C6 135°; C5-C6-C7-C8 -116°; C6-C7-C8-C9 -109°	0.053
3	C1-C2-C3-S4 -106°; C2-C3-S4-C5 -66°; C3-S4-C5-C6 135°; C5-C6-C7-C8 -119°; C6-C7-C8-C9 -106°	0.054
4	C1-C2-C3-S4 -105°; C2-C3-S4-C5 71°; C3-S4-C5-C6 -142°; C5-C6-C7-C8 -98°; C6-C7-C8-C9 92°	0.096
5	C1-C2-C3-S4 -113°; C2-C3-S4-C5 67°; C3-S4-C5-C6 177°; C5-C6-C7-C8 -112°; C6-C7-C8-C9 -103°	0.102

**Cn1ccc(S(=O)(=O)[C@H]2CC[C@]3(N)CCC[C@H]3[C@@H]2S(C)(=O)=O)c1**

conformer	shape	ΔE (eV)
1	C4-C5-S6-O7 -23°; C5-S6-C9-C10 175°; C11-C12-N13-H34 38°; C17-C18-S19-C20 87°; hydrogen bond N13-H···O7 2.01 Å	0.000
2	C4-C5-S6-O7 -39°; C5-S6-C9-C10 62°; C11-C12-N13-H34 36°; C17-C18-S19-C20 173°; hydrogen bond N13-H···O8 2.06 Å	0.059
3	C4-C5-S6-O7 -22°; C5-S6-C9-C10 173°; C11-C12-N13-H34 174°; C17-C18-S19-C20 88°; hydrogen bond N13-H···O7 2.03 Å	0.060
4	C4-C5-S6-O7 -42°; C5-S6-C9-C10 75°; C11-C12-N13-H34 34°; C17-C18-S19-C20 96°; hydrogen bond N13-H···O8 2.14 Å	0.079
5	C4-C5-S6-O7 166°; C5-S6-C9-C10 -180°; C11-C12-N13-H34 36°; C17-C18-S19-C20 94°; hydrogen bond N13-H···O7 2.00 Å	0.085

**Cn1ccc(S(=O)(=O)[C@H]2CC[C@]3(N)CCC[C@@H]3[C@H]2S(C)(=O)=O)c1**

conformer	shape	ΔE (eV)
1	C4-C5-S6-O7 32°; C5-S6-C9-C10 173°; C11-C12-N13-H34 170°; C17-C18-S19-C20 98°; S6 on C9 equatorial; N13 on C12 axial; C14 on C12 equatorial; C16 on C17 axial; S19 on C18 axial	0.000
2	C4-C5-S6-O7 167°; C5-S6-C9-C10 174°; C11-C12-N13-H34 -71°; C17-C18-S19-C20 97°; S6 on C9 equatorial; N13 on C12 axial; C14 on C12 equatorial; C16 on C17 axial; S19 on C18 axial	0.010
3	C4-C5-S6-O7 24°; C5-S6-C9-C10 65°; C11-C12-N13-H34 -60°; C17-C18-S19-C20 40°; S6 on C9 axial; N13 on C12 equatorial; C14 on C12 axial; C16 on C17 equatorial; S19 on C18 equatorial	0.069
4	C4-C5-S6-O7 -163°; C5-S6-C9-C10 170°; C11-C12-N13-H34 170°; C17-C18-S19-C20 97°; S6 on C9 equatorial; N13 on C12 axial; C14 on C12 equatorial; C16 on C17 axial; S19 on C18 axial	0.071
5	C4-C5-S6-O7 -35°; C5-S6-C9-C10 66°; C11-C12-N13-H34 -55°; C17-C18-S19-C20 -152°	0.108

**Cn1ccc(S(=O)(=O)[C@H]2CC[C@@]3(N)CCC[C@H]3[C@H]2S(C)(=O)=O)c1**

conformer	shape	ΔE (eV)
1	C4-C5-S6-O7 -173°; C5-S6-C9-C10 83°; C11-C12-N13-H34 59°; C17-C18-S19-C20 49°; S6 on C9 axial; N13 on C12 axial; C14 on C12 equatorial; C16 on C17 axial; S19 on C18 equatorial	0.000
2	C4-C5-S6-O7 -158°; C5-S6-C9-C10 -80°; C11-C12-N13-H34 60°; C17-C18-S19-C20 -172°; S6 on C9 axial; N13 on C12 axial; C14 on C12 equatorial; C16 on C17 axial; S19 on C18 equatorial	0.110
3	C4-C5-S6-O7 32°; C5-S6-C9-C10 157°; C11-C12-N13-H34 59°; C17-C18-S19-C20 -175°; S6 on C9 axial; N13 on C12 axial; C14 on C12 equatorial; C16 on C17 axial; S19 on C18 equatorial	0.115
4	C4-C5-S6-O7 -173°; C5-S6-C9-C10 85°; C11-C12-N13-H34 -52°; C17-C18-S19-C20 47°; S6 on C9 axial; N13 on C12 axial; C14 on C12 equatorial; C16 on C17 axial; S19 on C18 equatorial	0.116
5	C4-C5-S6-O7 -169°; C5-S6-C9-C10 64°; C11-C12-N13-H34 62°; C17-C18-S19-C20 176°; S6 on C9 axial; N13 on C12 axial; C14 on C12 equatorial; C16 on C17 axial; S19 on C18 equatorial	0.184

**Cn1ccc(S(=O)(=O)[C@H]2CC[C@@]3(N)CCC[C@H]3[C@@H]2S(C)(=O)=O)c1**

conformer	shape	ΔE (eV)
1	C4-C5-S6-O7 -164°; C5-S6-C9-C10 -65°; C11-C12-N13-H34 -66°; C17-C18-S19-C20 173°	0.000
2	C4-C5-S6-O7 -37°; C5-S6-C9-C10 64°; C11-C12-N13-H34 -68°; C17-C18-S19-C20 155°; hydrogen bond N13-H···O21 2.29 Å	0.040
3	C4-C5-S6-O7 -170°; C5-S6-C9-C10 61°; C11-C12-N13-H34 -60°; C17-C18-S19-C20 161°; hydrogen bond N13-H···O22 2.24 Å	0.075
4	C4-C5-S6-O7 -40°; C5-S6-C9-C10 78°; C11-C12-N13-H34 62°; C17-C18-S19-C20 47°; S6 on C9 axial; N13 on C12 axial; C14 on C12 equatorial; C16 on C17 axial; S19 on C18 axial; hydrogen bond N13-H···O22 2.10 Å	0.076
5	C4-C5-S6-O7 21°; C5-S6-C9-C10 72°; C11-C12-N13-H34 -74°; C17-C18-S19-C20 64°; hydrogen bond N13-H···O21 2.12 Å	0.114